## Reaction enthalpies from bond strengths, computed (isolated molecules, 298.15 K, bond dissociation enthalpies in kJ/mol, from a machine-learned potential, ±3 kJ/mol)

O=C(CC1CCCCC1)c1ccccn1 + OO → Oc1ccccn1 + O=C(O)CC1CCCCC1; broken C-C in O=C(CC1CCCCC1)c1ccccn1 392.7, O-O in OO 209.5; formed C-O in Oc1ccccn1 481.2, C-O in O=C(O)CC1CCCCC1 457.5; ΔH 602.2 - 938.7 = -336.5 kJ/mol

C=CCNC(=O)OCCc1ccccc1 + [H][H] → CCc1ccccc1 + C=CCNC(=O)O; broken C-O in C=CCNC(=O)OCCc1ccccc1 379.1, H-H in [H][H] 435.4; formed C-H in CCc1ccccc1 425.8, O-H in C=CCNC(=O)O 460.7; ΔH 814.5 - 886.5 = -72.0 kJ/mol